Conformers of C=CCN(C)/C=C/SC (computed, gas phase, atoms numbered as in the SMILES, hydrogens last, ±0.1 kcal/mol)

conformer: shape | relative energy (kcal/mol)
- 1: C1-C2-C3-N4 -121°; C2-C3-N4-C5 64°; C3-N4-C6-C7 152°; C6-C7-S8-C9 -108° | 0.00
- 2: C1-C2-C3-N4 10°; C2-C3-N4-C5 74°; C3-N4-C6-C7 162°; C6-C7-S8-C9 113° | 0.02
- 3: C1-C2-C3-N4 10°; C2-C3-N4-C5 74°; C3-N4-C6-C7 160°; C6-C7-S8-C9 -108° | 0.11
- 4: C1-C2-C3-N4 121°; C2-C3-N4-C5 -71°; C3-N4-C6-C7 8°; C6-C7-S8-C9 -105° | 0.77
- 5: C1-C2-C3-N4 117°; C2-C3-N4-C5 71°; C3-N4-C6-C7 152°; C6-C7-S8-C9 -109° | 0.84